Bond lengths and angles, calculated (isolated molecules, atoms numbered as in the SMILES, hydrogens last)

CN[C@@H]1CCC[C@@H]2CCCS[C@H]21

bond: length (Å)
C1-N2: 1.456
N2-C3: 1.460
C3-C4: 1.525
C4-C5: 1.523
C5-C6: 1.522
C6-C7: 1.528
C7-C8: 1.527
C8-C9: 1.523
C9-C10: 1.519
C10-S11: 1.806
S11-C12: 1.815
C12-C3: 1.539
C12-C7: 1.531

angle: value (degrees)
C1-N2-C3: 115.7
N2-C3-C4: 110.7
N2-C3-C12: 115.7
C4-C3-C12: 109.7
C3-C4-C5: 111.3
C4-C5-C6: 110.7
C5-C6-C7: 111.9
C6-C7-C8: 110.3
C6-C7-C12: 109.7
C8-C7-C12: 112.3
C7-C8-C9: 114.1
C8-C9-C10: 111.8
C9-C10-S11: 112.3
C10-S11-C12: 98.8

N#Cc1ccc([C@@H](Cl)CCCC(=O)O)cc1

bond: length (Å)
N1#C2: 1.158
C2-C3: 1.434
C3:C4: 1.394
C4:C5: 1.389
C5:C6: 1.392
C6-C7: 1.503
C7-Cl8: 1.804
C7-C9: 1.521
C9-C10: 1.522
C10-C11: 1.520
C11-C12: 1.504
C12=O13: 1.204
C12-O14: 1.348
C6:C15: 1.396
C15:C16: 1.384
C16:C3: 1.398

angle: value (degrees)
N1-C2-C3: 179.8
C2-C3-C4: 120.0
C2-C3-C16: 119.8
C4-C3-C16: 120.2
C3-C4-C5: 119.5
C4-C5-C6: 120.7
C5-C6-C7: 119.6
C5-C6-C15: 119.3
C7-C6-C15: 121.0
C6-C7-Cl8: 109.9
C6-C7-C9: 112.4
Cl8-C7-C9: 110.1
C7-C9-C10: 113.5
C9-C10-C11: 112.3

CC(=O)NC[C@@H](C)c1ncc(C)nc1S(C)(=O)=O

bond: length (Å)
C1-C2: 1.509
C2=O3: 1.221
C2-N4: 1.363
N4-C5: 1.446
C5-C6: 1.538
C6-C7: 1.523
C6-C8: 1.504
C8:N9: 1.335
N9:C10: 1.327
C10:C11: 1.395
C11-C12: 1.495
C11:N13: 1.335
N13:C14: 1.326
C14-S15: 1.792
S15-C16: 1.761
S15=O17: 1.440
S15=O18: 1.434
C14:C8: 1.399

angle: value (degrees)
C1-C2-O3: 122.3
C1-C2-N4: 114.6
O3-C2-N4: 123.1
C2-N4-C5: 121.7
N4-C5-C6: 112.8
C5-C6-C7: 110.4
C5-C6-C8: 107.7
C7-C6-C8: 112.1
C6-C8-N9: 116.9
C6-C8-C14: 124.3
N9-C8-C14: 118.5
C8-N9-C10: 118.1
N9-C10-C11: 122.9
C10-C11-C12: 122.6

CC(C)(C)[C@@H](N)n1cnc(CS)n1

bond: length (Å)
C1-C2: 1.528
C2-C3: 1.528
C2-C4: 1.527
C2-C5: 1.545
C5-N6: 1.437
C5-N7: 1.471
N7:C8: 1.341
C8:N9: 1.321
N9:C10: 1.360
C10-C11: 1.483
C11-S12: 1.820
C10:N13: 1.325
N13:N7: 1.353

angle: value (degrees)
C1-C2-C3: 109.4
C1-C2-C4: 109.2
C1-C2-C5: 107.2
C3-C2-C4: 109.5
C3-C2-C5: 111.9
C4-C2-C5: 109.6
C2-C5-N6: 112.0
C2-C5-N7: 112.0
N6-C5-N7: 112.3
C5-N7-C8: 129.1
C5-N7-N13: 121.5
C8-N7-N13: 109.4
N7-C8-N9: 110.9
C8-N9-C10: 102.4

NC(=O)CC(=O)OC(=O)CC=O

bond: length (Å)
N1-C2: 1.351
C2=O3: 1.215
C2-C4: 1.522
C4-C5: 1.498
C5=O6: 1.202
C5-O7: 1.364
O7-C8: 1.384
C8=O9: 1.191
C8-C10: 1.508
C10-C11: 1.509
C11=O12: 1.205

angle: value (degrees)
N1-C2-O3: 123.7
N1-C2-C4: 117.2
O3-C2-C4: 119.1
C2-C4-C5: 119.2
C4-C5-O6: 127.7
C4-C5-O7: 109.4
O6-C5-O7: 122.9
C5-O7-C8: 122.4
O7-C8-O9: 117.8
O7-C8-C10: 118.9
O9-C8-C10: 123.3
C8-C10-C11: 116.5
C10-C11-O12: 125.3